Bond dissociation enthalpy by substituent (calculated, gas phase, 298.15 K, machine-learned potential, ±0.5 kcal/mol)

substituent	molecule	product	bond dissociation enthalpy (kcal/mol)
fluoromethyl	COP(OC)OCCF	[CH3] + COP([O])OCCF	58.3
H	trimethyl phosphite (COP(OC)OC)	[CH3] + COP([O])OC	56.5
amino	COP(OC)OCN	[CH3] + COP([O])OCN	55.9
4-nitrophenyl	COP(OC)OCc1ccc([N+](=O)[O-])cc1	[CH3] + COP([O])OCc1ccc([N+](=O)[O-])cc1	57.5
isopropenyl	C=C(C)COP(OC)OC	C=C(C)COP([O])OC + [CH3]	57.3
cyanomethyl	COP(OC)OCCC#N	[CH3] + COP([O])OCCC#N	59.3
phenoxy	COP(OC)OCOc1ccccc1	[CH3] + COP([O])OCOc1ccccc1	59.2
methyl	CCOP(OC)OC	CCOP([O])OC + [CH3]	57.2
carbamoyl	COP(OC)OCC(N)=O	[CH3] + COP([O])OCC(N)=O	58.4
4-(trifluoromethyl)phenyl	COP(OC)OCc1ccc(C(F)(F)F)cc1	[CH3] + COP([O])OCc1ccc(C(F)(F)F)cc1	57.3
benzyl	COP(OC)OCCc1ccccc1	[CH3] + COP([O])OCCc1ccccc1	58.6
aminomethyl	COP(OC)OCCN	[CH3] + COP([O])OCCN	57.4
2-furyl	COP(OC)OCc1ccco1	[CH3] + COP([O])OCc1ccco1	58.4
methylthio	COP(OC)OCSC	[CH3] + COP([O])OCSC	57.7
4-fluorophenyl	COP(OC)OCc1ccc(F)cc1	[CH3] + COP([O])OCc1ccc(F)cc1	57.5
oxiranyl	COP(OC)OCC1CO1	[CH3] + COP([O])OCC1CO1	58.3
silyl	COP(OC)OC[SiH3]	[CH3] + COP([O])OC[SiH3]	57.7
dimethylphosphino	COP(OC)OCP(C)C	[CH3] + COP([O])OCP(C)C	57.1
trifluoromethoxy	COP(OC)OCOC(F)(F)F	[CH3] + COP([O])OCOC(F)(F)F	59.6
formyl	COP(OC)OCC=O	[CH3] + COP([O])OCC=O	58.5